Effects of one substituent, computed (isolated molecules, 298.15 K, ±0.5 kcal/mol)

Bond dissociation enthalpy

substituent     molecule               product                         bond dissociation enthalpy (kcal/mol)
cyclobutyl      COC(=O)CC(=N)OCC1CCC1  COC(=O)[CH]C(=N)OCC1CCC1 + [H]  90.3
H               COC(=N)CC(=O)OC        COC(=N)[CH]C(=O)OC + [H]        90.4
ethynyl         C#CCOC(=N)CC(=O)OC     C#CCOC(=N)[CH]C(=O)OC + [H]     90.6
chloromethyl    COC(=O)CC(=N)OCCCl     COC(=O)[CH]C(=N)OCCCl + [H]     90.7
chloro          COC(=O)CC(=N)OCCl      COC(=O)[CH]C(=N)OCCl + [H]      90.7
2-hydroxyethyl  COC(=O)CC(=N)OCCCO     COC(=O)[CH]C(=N)OCCCO + [H]     92.0

Deprotonation enthalpy

substituent                molecule                        product                             deprotonation enthalpy (kcal/mol)
carboxy                    CC(=O)CC(=O)C(=O)O              CC(=O)[CH-]C(=O)C(=O)O              320.6
difluoromethyl             CC(=O)CC(=O)C(F)F               CC(=O)[CH-]C(=O)C(F)F               329.6
4-(trifluoromethyl)phenyl  CC(=O)CC(=O)c1ccc(C(F)(F)F)cc1  CC(=O)[CH-]C(=O)c1ccc(C(F)(F)F)cc1  331.2
mercapto                   CC(=O)CC(=O)S                   CC(=O)[CH-]C(=O)S                   332.9
trimethylsilyl             CC(=O)CC(=O)[Si](C)(C)C         CC(=O)[CH-]C(=O)[Si](C)(C)C         335.9
methylthio                 CSC(=O)CC(C)=O                  CSC(=O)[CH-]C(C)=O                  338.8
cyclopropyl                CC(=O)CC(=O)C1CC1               CC(=O)[CH-]C(=O)C1CC1               340.2
dimethylamino              CC(=O)CC(=O)N(C)C               CC(=O)[CH-]C(=O)N(C)C               348.9

Proton affinity

substituent  molecule            product                 proton affinity (kcal/mol)
cyano        N#Cc1coc(C=O)n1     N#Cc1coc(C=O)[nH+]1     190.9
chloro       O=Cc1nc(Cl)co1      O=Cc1[nH+]c(Cl)co1      199.2
formyl       O=Cc1coc(C=O)n1     O=Cc1coc(C=O)[nH+]1     200.0
carboxy      O=Cc1nc(C(=O)O)co1  O=Cc1[nH+]c(C(=O)O)co1  202.6
ethynyl      C#Cc1coc(C=O)n1     C#Cc1coc(C=O)[nH+]1     204.5
methylthio   CSc1coc(C=O)n1      CSc1coc(C=O)[nH+]1      208.4
cyclopropyl  O=Cc1nc(C2CC2)co1   O=Cc1[nH+]c(C2CC2)co1   212.5
aminomethyl  NCc1coc(C=O)n1      NCc1coc(C=O)[nH+]1      213.8